Computed molecules in contact (gas phase, best geometry found, against the relaxed molecules far apart, ±0.004 eV)

pair                                 interaction energy (eV)  closest contact
OCCCBr with S                        -0.157                   O···H 2.18 Å
FCCCl with C1CO1                     -0.166                   H···O 2.49 Å
FC=C=CCCl with Cl                    -0.167                   F···H 2.10 Å
S=CCS with COC                       -0.190                   H···O 2.37 Å
C#CCC=S with CO                      -0.227                   H···H 2.25 Å
C=C=CC(C)=O with C1CCOC1             -0.232                   H···O 2.19 Å
O=C1C[C@@H]1Br with c1cnc[nH]1       -0.285                   O···H 2.36 Å
C[C@@H](Br)[C@@H]1CO1 with CNC(C)=O  -0.301                   H···O 2.31 Å